# Computed dissociation curves of O=C(O)[C@@H](F)Cl and COC=O, H···O (isolated molecules, molecules kept rigid in the shapes that they have in contact, zero with the same shapes far apart, ±0.1 kcal/mol)

distance (Å),interaction energy (kcal/mol)
1.39,-0.9
1.59,-6.8
1.79,-8.0
1.99,-7.4
2.19,-6.2
2.49,-4.5
2.79,-3.1
3.29,-1.7
3.79,-0.9
4.79,-0.3
5.79,-0.1
7.79,0.0